Enthalpies of homolysis, calculated (gas phase, 298.15 K, some bonds left out, from a machine-learned potential, ±2 kJ/mol)

**C=C(COC=CC(N)=O)C(C)(C)C**

bond: radicals formed | enthalpy of homolysis (kJ/mol)
C-H: C=C(COC=[C]C(N)=O)C(C)(C)C + hydrogen atom, [H] | 467
C-H: [CH]=C(COC=CC(N)=O)C(C)(C)C + hydrogen atom, [H] | 466
N-H: C=C(COC=CC([NH])=O)C(C)(C)C + hydrogen atom, [H] | 462
C-H: C=C(CO[C]=CC(N)=O)C(C)(C)C + hydrogen atom, [H] | 456
C-O: C=C(C[O])C(C)(C)C + [CH]=CC(N)=O | 430
C-C: [CH]=COCC(=C)C(C)(C)C + N[C]=O | 428
C-H: [CH2]C(C)(C)C(=C)COC=CC(N)=O + hydrogen atom, [H] | 427
C-N: C=C(COC=C[C]=O)C(C)(C)C + amino radical, [NH2] | 403
C-C: C=[C]C(C)(C)C + [CH2]OC=CC(N)=O | 399
C-C: C=[C]COC=CC(N)=O + tert-butyl radical, C[C](C)C | 398
C-H: C=C([CH]OC=CC(N)=O)C(C)(C)C + hydrogen atom, [H] | 353
C-C: C=C(COC=CC(N)=O)[C](C)C + methyl radical, [CH3] | 306
C-O: [CH2]C(=C)C(C)(C)C + NC(=O)C=C[O] | 211

**CC(=O)C1CCCC(CN)O1**

C-H: CC(=O)C1[CH]CCC(CN)O1 + hydrogen atom, [H] | 420
C-H: CC(=O)C1CC[CH]C(CN)O1 + hydrogen atom, [H] | 419
N-H: CC(=O)C1CCCC(C[NH])O1 + hydrogen atom, [H] | 418
C-H: CC(=O)C1C[CH]CC(CN)O1 + hydrogen atom, [H] | 413
C-H: [CH2]C(=O)C1CCCC(CN)O1 + hydrogen atom, [H] | 401
C-H: CC(=O)C1CCC[C](CN)O1 + hydrogen atom, [H] | 400
C-H: CC(=O)C1CCCC([CH]N)O1 + hydrogen atom, [H] | 392
C-N: [CH2]C1CCCC(C(C)=O)O1 + amino radical, [NH2] | 363
C-C: methyl radical, [CH3] + NCC1CCCC([C]=O)O1 | 356
C-C: CC(=O)C1CCC[CH]O1 + [CH2]N | 342
C-C: acetyl radical, C[C]=O + NCC1CCC[CH]O1 | 335

**CS(=O)(=O)OCC=O**

C-H: [CH2]S(=O)(=O)OCC=O + hydrogen atom, [H] | 438
C-H: CS(=O)(=O)O[CH]C=O + hydrogen atom, [H] | 381
C-H: CS(=O)(=O)OC[C]=O + hydrogen atom, [H] | 377
C-C: [CH2]OS(C)(=O)=O + formyl radical, [CH]=O | 342
O-S: C[S](=O)=O + [O]CC=O | 339
C-S: methyl radical, [CH3] + O=CCO[S](=O)=O | 329
C-O: CS([O])(=O)=O + [CH2]C=O | 329